Calculated bonds broken and formed (isolated molecules, 298.15 K, bond dissociation enthalpies in kcal/mol, from a machine-learned potential, ±0.6 kcal/mol)

CS(=O)(=O)COc1cccc(O)c1 + methane (C) -> methanol (CO) + CS(=O)(=O)COc1ccccc1
Broken: O-C in CS(=O)(=O)COc1cccc(O)c1 112.0, C-H in methane (C) 104.7
Formed: O-C in methanol (CO) 91.8, C-H in CS(=O)(=O)COc1ccccc1 112.8
ΔH = 216.7 - 204.6 = 12.1 kcal/mol